Conformers, calculated (isolated molecules, atoms numbered as in the SMILES, hydrogens last, ±0.1 kcal/mol)

**C=C/C=C/C(C)=O**

conformer	shape	energy above the lowest (kcal/mol)
1	C1-C2-C3-C4 -180°; C3-C4-C5-C6 0°	0.00
2	C1-C2-C3-C4 180°; C3-C4-C5-C6 180°	0.35
3	C1-C2-C3-C4 29°; C3-C4-C5-C6 -1°	3.07
4	C1-C2-C3-C4 30°; C3-C4-C5-C6 -179°	3.44

**C=C/C=C/C=C\C(=C)C**

conformer	shape	energy above the lowest (kcal/mol)
1	C1-C2-C3-C4 -180°; C3-C4-C5-C6 -180°; C5-C6-C7-C8 180°	0.00
2	C1-C2-C3-C4 -180°; C3-C4-C5-C6 176°; C5-C6-C7-C8 -46°	0.51
3	C1-C2-C3-C4 -27°; C3-C4-C5-C6 180°; C5-C6-C7-C8 180°	3.07
4	C1-C2-C3-C4 25°; C3-C4-C5-C6 -175°; C5-C6-C7-C8 45°	3.59
5	C1-C2-C3-C4 178°; C3-C4-C5-C6 49°; C5-C6-C7-C8 -171°	4.52